**Vibrations of NC(=O)CCCON=O, C4H8N2O3, computed (isolated molecules, harmonic)**

Frequencies (harmonic, cm-1): 29, 45, 48, 129, 168, 189, 231, 305, 387, 427, 485, 513, 586, 623, 650, 776, 816, 856, 929, 982, 1046, 1087, 1100, 1139, 1214, 1257, 1311, 1326, 1393, 1409, 1434, 1470, 1476, 1503, 1630, 1694, 1765, 3049, 3058, 3079, 3094, 3113, 3145, 3611, 3752
Zero-point energy: 349 kJ/mol
Entropy at 298.15 K (vibrations below 60 cm^-1 counted as 60): 419.0 J/(mol K)
Rotational constants (GHz): 3.639, 0.742, 0.693